## Bond dissociation enthalpies, computed (gas phase, 298.15 K, ±0.03 eV)

### CC(=O)Oc1cccnc1C1CC1

bond,radicals formed,bond dissociation enthalpy (eV)
C-O,acetyl radical (C[C]=O) + [O]c1cccnc1C1CC1,3.203
C-C,methyl radical ([CH3]) + O=[C]Oc1cccnc1C1CC1,4.084
C-H,[CH2]C(=O)Oc1cccnc1C1CC1 + hydrogen atom ([H]),4.273
C-O,CC([O])=O + [c]1cccnc1C1CC1,4.305
C-H,CC(=O)Oc1cccnc1[C]1CC1 + hydrogen atom ([H]),4.354
C-H,CC(=O)Oc1cc[c]nc1C1CC1 + hydrogen atom ([H]),4.670
C-H,CC(=O)Oc1cccnc1C1[CH]C1 + hydrogen atom ([H]),4.724
C-C,CC(=O)Oc1[c]nccc1 + [CH]1CC1,4.838
C-H,CC(=O)Oc1c[c]cnc1C1CC1 + hydrogen atom ([H]),4.929
C-H,CC(=O)Oc1[c]ccnc1C1CC1 + hydrogen atom ([H]),4.942

### COC(=O)CC=Cc1cccc(C(C)=O)c1

bond,radicals formed,bond dissociation enthalpy (eV)
C-C,CO[C]=O + [CH2]C=Cc1cccc(C(C)=O)c1,3.229
C-H,COC(=O)[CH]C=Cc1cccc(C(C)=O)c1 + hydrogen atom ([H]),3.352
C-C,COC(=O)CC=Cc1cccc([C]=O)c1 + methyl radical ([CH3]),3.686
C-O,methyl radical ([CH3]) + CC(=O)c1cccc(C=CCC([O])=O)c1,3.815
C-H,[CH2]C(=O)c1cccc(C=CCC(=O)OC)c1 + hydrogen atom ([H]),4.165
C-C,COC(=O)CC=Cc1c[c]ccc1 + acetyl radical (C[C]=O),4.248
C-C,[CH2]C(=O)OC + [CH]=Cc1cccc(C(C)=O)c1,4.256
C-H,[CH2]OC(=O)CC=Cc1cccc(C(C)=O)c1 + hydrogen atom ([H]),4.317
C-O,methoxy radical (C[O]) + CC(=O)c1cccc(C=CC[C]=O)c1,4.346
C-H,COC(=O)CC=[C]c1cccc(C(C)=O)c1 + hydrogen atom ([H]),4.550
C-H,COC(=O)C[C]=Cc1cccc(C(C)=O)c1 + hydrogen atom ([H]),4.744
C-H,COC(=O)CC=Cc1[c]c(C(C)=O)ccc1 + hydrogen atom ([H]),4.832
C-H,COC(=O)CC=Cc1cc[c]c(C(C)=O)c1 + hydrogen atom ([H]),4.866
C-H,COC(=O)CC=Cc1[c]ccc(C(C)=O)c1 + hydrogen atom ([H]),4.877
C-H,COC(=O)CC=Cc1c[c]cc(C(C)=O)c1 + hydrogen atom ([H]),4.891
C-C,[CH]=CCC(=O)OC + CC(=O)c1c[c]ccc1,5.077

### CP(C)C(=O)CC(=O)c1ccc([N+](=O)[O-])cc1

bond,radicals formed,bond dissociation enthalpy (eV)
C-P,C[P]C + O=[C]CC(=O)c1ccc([N+](=O)[O-])cc1,2.884
C-C,CP(C)[C]=O + [CH2]C(=O)c1ccc([N+](=O)[O-])cc1,3.083
C-N,CP(C)C(=O)CC(=O)c1cc[c]cc1 + O=[N+][O-],3.132
C-P,methyl radical ([CH3]) + C[P]C(=O)CC(=O)c1ccc([N+](=O)[O-])cc1,3.247
C-C,[CH2]C(=O)P(C)C + O=[C]c1ccc([N+](=O)[O-])cc1,3.426
C-H,CP(C)C(=O)[CH]C(=O)c1ccc([N+](=O)[O-])cc1 + hydrogen atom ([H]),4.046
C-H,[CH2]P(C)C(=O)CC(=O)c1ccc([N+](=O)[O-])cc1 + hydrogen atom ([H]),4.215
C-C,CP(C)C(=O)C[C]=O + O=[N+]([O-])c1cc[c]cc1,4.315
C-H,CP(C)C(=O)CC(=O)c1[c]cc([N+](=O)[O-])cc1 + hydrogen atom ([H]),4.916
C-H,CP(C)C(=O)CC(=O)c1c[c]c([N+](=O)[O-])cc1 + hydrogen atom ([H]),5.011